Reaction enthalpies from bond strengths, calculated (gas phase, 298.15 K, bond dissociation enthalpies in kcal/mol, ±0.6 kcal/mol)

CC(=O)c1cccc(C=CCC#N)c1 + CCl -> CC=CCC#N + CC(=O)c1cccc(Cl)c1; broken C-C in CC(=O)c1cccc(C=CCC#N)c1 117.9, C-Cl in CCl 83.6; formed C-C in CC=CCC#N 103.1, C-Cl in CC(=O)c1cccc(Cl)c1 96.5; ΔH 201.5 - 199.6 = 1.9 kcal/mol

CC(=O)c1cccc(C=CCC(N)=O)c1 + F -> CF + NC(=O)CC=Cc1cccc(C=O)c1; broken C-C in CC(=O)c1cccc(C=CCC(N)=O)c1 85.5, F-H in F 136.3; formed C-F in CF 110.3, C-H in NC(=O)CC=Cc1cccc(C=O)c1 91.1; ΔH 221.8 - 201.4 = 20.4 kcal/mol